## Computed bonds broken and formed (gas phase, 298.15 K, bond dissociation enthalpies in kcal/mol, machine-learned potential, ±0.6 kcal/mol)

Nc1ccc(C(=O)CC=O)cc1 + hydrogen peroxide (OO) -> Nc1ccc(C(=O)O)cc1 + O=CCO: ΔH -71.6 kcal/mol
  broken: C-C in Nc1ccc(C(=O)CC=O)cc1 75.7, O-O in hydrogen peroxide (OO) 50.1
  formed: C-O in Nc1ccc(C(=O)O)cc1 109.1, C-O in O=CCO 88.3